Acidities (computed, isolated molecules, 298.15 K, ±0.5 kcal/mol):

O=C(NCCO)OCO:

ion formed: atom; deprotonation enthalpy (kcal/mol)
O=C([N-]CCO)OCO: N; 345.1
O=C(NCC[O-])OCO: O; 358.9

O=S(=O)(O)OCCF:

O=S(=O)([O-])OCCF: O; 309.7

CN(C)CSCC(N)=O:

CN(C)CSCC([NH-])=O: N; 358.6
CN(C)CS[CH-]C(N)=O: C; 363.7

COCC(O)(C#N)CCN:

COCC([O-])(C#N)CCN: O; 356.3

COC(=O)c1c[nH]c(C(C)=O)n1:

COC(=O)c1c[n-]c(C(C)=O)n1: N; 333.1
[CH2-]C(=O)c1nc(C(=O)OC)c[nH]1: C; 352.7